A distorted molecule, calculated positions (Å) and forces (eV/Å, ±0.009). Atoms in the order of the SMILES, hydrogens last

COC/C=C\C=C\c1ccncc1

Energy above the relaxed shape: 2.493 eV

atom x y z Fx Fy Fz
C1 -2.984 1.919 -1.212 -0.007 -0.011 -0.017
O2 -2.303 3.146 -1.369 0.017 0.016 -0.003
C3 -0.943 3.052 -0.980 -0.014 0.005 -0.001
C4 -0.135 2.277 -1.974 0.003 0.009 -0.014
C5 0.484 1.102 -1.768 -0.001 -0.019 0.015
C6 0.494 0.342 -0.534 0.004 0.023 -0.047
C7 1.137 -0.835 -0.422 0.027 -0.051 0.023
C8 1.190 -1.675 0.773 -1.056 1.547 0.982
C9 1.811 -2.923 0.711 0.312 -1.777 1.849
C10 1.857 -3.726 1.844 -0.816 0.484 1.942
N11 1.180 -3.275 3.375 5.251 -7.265 -5.916
C12 0.744 -2.180 3.079 -3.417 5.228 3.077
C13 0.646 -1.307 2.008 0.630 0.226 -2.459
H14 -2.534 1.126 -1.814 -0.004 0.003 -0.001
H15 -2.983 1.606 -0.163 -0.003 -0.004 0.013
H16 -4.007 2.080 -1.536 0.003 -0.001 0.005
H17 -0.872 2.623 0.024 0.005 0.002 0.006
H18 -0.582 4.079 -0.932 -0.001 -0.003 0.000
H19 -0.079 2.719 -2.963 -0.005 -0.004 0.018
H20 1.027 0.659 -2.595 0.006 -0.002 0.001
H21 -0.047 0.737 0.316 -0.005 -0.001 -0.002
H22 1.665 -1.218 -1.289 -0.002 0.001 -0.004
H23 2.255 -3.267 -0.214 0.029 -0.099 0.052
H24 2.337 -4.696 1.802 -0.124 0.062 0.306
H25 0.328 -1.905 4.040 -0.854 1.731 0.076
H26 0.158 -0.355 2.147 0.021 -0.096 0.098